**Calculated conformers (gas phase, atoms numbered as in the SMILES, hydrogens last, ±0.4 kJ/mol)**

**C#CO/N=C(/C=O)c1cccc2nnccc12**

conformer: shape, ΔE (kJ/mol)
1: C2-O3-N4-C5 -178°; N4-C5-C6-O7 175°; N4-C5-C8-C9 -123°, 0.00
2: C2-O3-N4-C5 179°; N4-C5-C6-O7 -180°; N4-C5-C8-C9 62°, 3.70

**C#CO/N=C(\C=O)c1cccc2nnccc12**

1: C2-O3-N4-C5 178°; N4-C5-C6-O7 167°; N4-C5-C8-C9 139°, 0.00
2: C2-O3-N4-C5 -176°; N4-C5-C6-O7 -170°; N4-C5-C8-C9 55°, 1.82

**CO[C@@]1(C(=O)NC(C)(C)C)C[C@@H](S(N)(=O)=O)O1**

1: C1-O2-C3-C4 175°; O2-C3-C4-O5 166°; C3-C4-N6-C7 -175°; C4-N6-C7-C8 -62°; C11-C12-S13-N14 166°, 0.00
2: C1-O2-C3-C4 176°; O2-C3-C4-O5 167°; C3-C4-N6-C7 -177°; C4-N6-C7-C8 61°; C11-C12-S13-N14 -74°, 4.74
3: C1-O2-C3-C4 -172°; O2-C3-C4-O5 81°; C3-C4-N6-C7 176°; C4-N6-C7-C8 -178°; C11-C12-S13-N14 165°, 9.33
4: C1-O2-C3-C4 54°; O2-C3-C4-O5 56°; C3-C4-N6-C7 178°; C4-N6-C7-C8 -180°; C11-C12-S13-N14 164°; hydrogen bond N6-H···O17 2.08 Å, 10.03

**C=CC(=C)CO/C=C/CC(=O)O**

1: C1-C2-C3-C4 180°; C2-C3-C5-O6 -179°; C3-C5-O6-C7 -179°; C5-O6-C7-C8 -1°; C7-C8-C9-C10 -125°, 0.00
2: C1-C2-C3-C4 179°; C2-C3-C5-O6 -68°; C3-C5-O6-C7 177°; C5-O6-C7-C8 1°; C7-C8-C9-C10 125°, 1.60
3: C1-C2-C3-C4 -180°; C2-C3-C5-O6 -180°; C3-C5-O6-C7 178°; C5-O6-C7-C8 1°; C7-C8-C9-C10 114°, 1.84
4: C1-C2-C3-C4 -176°; C2-C3-C5-O6 54°; C3-C5-O6-C7 74°; C5-O6-C7-C8 0°; C7-C8-C9-C10 -115°, 5.85
5: C1-C2-C3-C4 178°; C2-C3-C5-O6 -178°; C3-C5-O6-C7 79°; C5-O6-C7-C8 -177°; C7-C8-C9-C10 122°, 7.82